Computed geometry and vibrations of N#CC/C=C(/O)CC(=O)O, C6H7NO3 (isolated molecules, Å, at the energy minimum)

Harmonic vibrations (cm^-1): 25, 41, 57, 103, 206, 252, 287, 348, 372, 439, 464, 514, 542, 628, 647, 666, 702, 821, 850, 901, 925, 953, 982, 1090, 1178, 1217, 1237, 1284, 1312, 1324, 1338, 1433, 1439, 1460, 1483, 1748, 1798, 2293, 3034, 3060, 3115, 3148, 3205, 3656, 3759
Zero-point energy: 80.5 kcal/mol
Entropy at 298.15 K (vibrations below 60 cm^-1 counted as 60): 420.3 J/(mol K)
Rotational constants (GHz): 1.783, 0.952, 0.685

17
N#CC/C=C(/O)CC(=O)O C6H7NO3
N -2.423 -0.531 -2.015
C -1.332 -0.165 -2.128
C 0.052 0.313 -2.224
C 0.992 -0.432 -1.310
C 1.013 -0.300 0.019
O 1.955 -0.956 0.743
C 0.096 0.614 0.785
C -0.474 -0.022 2.027
O 0.090 -0.852 2.702
O -1.676 0.466 2.339
H 0.046 1.384 -2.019
H 0.374 0.199 -3.257
H 1.700 -1.114 -1.757
H 1.599 -1.097 1.633
H -0.724 0.975 0.173
H 0.664 1.484 1.131
H -1.953 0.034 3.157